# Calculated reaction enthalpies from bond strengths (isolated molecules, 298.15 K, bond dissociation enthalpies in kcal/mol, ±0.4 kcal/mol)

NC(CS)CBr + hydrogen chloride, Cl -> NC(Cl)CBr + methanethiol, CS
Broken: C-C in NC(CS)CBr 72.1, Cl-H in hydrogen chloride, Cl 103.0
Formed: C-Cl in NC(Cl)CBr 75.2, C-H in methanethiol, CS 94.8
ΔH = 175.1 - 170.0 = 5.1 kcal/mol

methylcyclopropane, CC1CC1 + hydrogen chloride, Cl -> CC1CC1Cl + hydrogen, [H][H]
Broken: C-H in methylcyclopropane, CC1CC1 108.7, Cl-H in hydrogen chloride, Cl 103.0
Formed: C-Cl in CC1CC1Cl 92.0, H-H in hydrogen, [H][H] 104.1
ΔH = 211.7 - 196.1 = 15.6 kcal/mol